**Bonds broken and formed (calculated, isolated molecules, 298.15 K, bond dissociation enthalpies in kcal/mol, ±0.6 kcal/mol)**

C=CN1CCOC(N(C)C)C1 + chlorine, ClCl → hydrogen chloride, Cl + C=CN1CCOC(Cl)(N(C)C)C1; broken H-C in C=CN1CCOC(N(C)C)C1 94.0, Cl-Cl in chlorine, ClCl 57.8; formed H-Cl in hydrogen chloride, Cl 103.0, C-Cl in C=CN1CCOC(Cl)(N(C)C)C1 84.1; ΔH 151.8 - 187.1 = -35.3 kcal/mol

CCCc1cccc([N+](=O)[O-])c1 + chloromethane, CCl → methane, C + CC(Cl)Cc1cccc([N+](=O)[O-])c1; broken H-C in CCCc1cccc([N+](=O)[O-])c1 99.2, C-Cl in chloromethane, CCl 83.6; formed H-C in methane, C 104.7, C-Cl in CC(Cl)Cc1cccc([N+](=O)[O-])c1 85.4; ΔH 182.8 - 190.1 = -7.3 kcal/mol

CC(=O)C(C)(C)CN(C)C + water, O → CN(C)CC(C)(C)O + acetaldehyde, CC=O; broken C-C in CC(=O)C(C)(C)CN(C)C 78.0, O-H in water, O 118.6; formed C-O in CN(C)CC(C)(C)O 96.1, C-H in acetaldehyde, CC=O 89.1; ΔH 196.6 - 185.2 = 11.4 kcal/mol

CC#CC=NC(=O)Cc1ccc(OC)cc1 + methane, C → CCc1ccc(OC)cc1 + CC#CC=NC=O; broken C-C in CC#CC=NC(=O)Cc1ccc(OC)cc1 53.8, C-H in methane, C 104.7; formed C-C in CCc1ccc(OC)cc1 76.9, C-H in CC#CC=NC=O 69.4; ΔH 158.5 - 146.3 = 12.2 kcal/mol

CC1CCCCC1Cc1ccccc1 + chloromethane, CCl → methane, C + CC1CCCCC1(Cl)Cc1ccccc1; broken H-C in CC1CCCCC1Cc1ccccc1 97.8, C-Cl in chloromethane, CCl 83.6; formed H-C in methane, C 104.7, C-Cl in CC1CCCCC1(Cl)Cc1ccccc1 85.8; ΔH 181.4 - 190.5 = -9.1 kcal/mol